Calculated electron affinities of radicals (gas phase, 298.15 K, from a machine-learned potential, ±0.5 kcal/mol)

radical: anion, electron affinity (kcal/mol)
N#Cc1cc(C[NH])no1: N#Cc1cc(C[NH-])no1, 38.7
N#Cc1cc(C[NH])on1: N#Cc1cc(C[NH-])on1, 39.8